**Electron affinities of radicals, calculated (isolated molecules, 298.15 K, ±0.5 kcal/mol)**

| radical | anion | electron affinity (kcal/mol) |
| --- | --- | --- |
| [CH2]C(=O)NCC=CC1CC1 | [CH2-]C(=O)NCC=CC1CC1 | 36.9 |
| [CH2]C(=O)NCC=CCl | [CH2-]C(=O)NCC=CCl | 40.6 |
| [CH2]C(=O)NCC=CCc1ccccc1 | [CH2-]C(=O)NCC=CCc1ccccc1 | 42.1 |
| [CH2]C(=O)NCC=CC=O | [CH2-]C(=O)NCC=CC=O | 45.2 |
| CC(=O)[N]CC=CC1CC1 | CC(=O)[N-]CC=CC1CC1 | 63.0 |
| CC(=O)[N]CC=CCl | CC(=O)[N-]CC=CCl | 68.0 |
| CC(=O)[N]CC=CCc1ccccc1 | CC(=O)[N-]CC=CCc1ccccc1 | 68.2 |
| CC(=O)[N]CC=CC=O | CC(=O)[N-]CC=CC=O | 73.0 |